Effects of one substituent (calculated, gas phase, 298.15 K, ±2 kJ/mol)

Bond dissociation enthalpy

substituent: molecule, product, bond dissociation enthalpy (kJ/mol)
- H: CCCCCN(C)C, [CH2]CCC + [CH2]N(C)C, 337.1
- isopropyl: CC(C)CCCCCN(C)C, [CH2]CCCC(C)C + [CH2]N(C)C, 337.5
- acetamido: CC(=O)NCCCCCN(C)C, [CH2]CCCNC(C)=O + [CH2]N(C)C, 338.0
- carboxy: CN(C)CCCCCC(=O)O, [CH2]N(C)C + [CH2]CCCC(=O)O, 340.0
- hydroxy: CN(C)CCCCCO, [CH2]N(C)C + [CH2]CCCO, 342.8

- isopropyl: CC(C)c1ccc(N(C)C)[nH]1, CC(C)c1[c]cc(N(C)C)[nH]1 + [H], 496.2
- ethyl: CCc1ccc(N(C)C)[nH]1, CCc1[c]cc(N(C)C)[nH]1 + [H], 496.5
- H: CN(C)c1ccc[nH]1, CN(C)c1c[c]c[nH]1 + [H], 497.2
- vinyl: C=Cc1ccc(N(C)C)[nH]1, C=Cc1[c]cc(N(C)C)[nH]1 + [H], 498.0
- chloro: CN(C)c1ccc(Cl)[nH]1, CN(C)c1c[c]c(Cl)[nH]1 + [H], 502.9

Proton affinity

substituent: molecule, product, proton affinity (kJ/mol)
- nitro: Cc1cc([N+](=O)[O-])n[nH]1, Cc1cc([N+](=O)[O-])[nH+][nH]1, 848.8
- 4-cyanophenyl: Cc1cc(-c2ccc(C#N)cc2)n[nH]1, Cc1cc(-c2ccc(C#N)cc2)[nH+][nH]1, 899.3
- vinyl: C=Cc1cc(C)[nH]n1, C=Cc1cc(C)[nH][nH+]1, 926.0
- acetamido: CC(=O)Nc1cc(C)[nH]n1, CC(=O)Nc1cc(C)[nH][nH+]1, 951.2
- aminomethyl: Cc1cc(CN)n[nH]1, Cc1cc(CN)[nH+][nH]1, 956.8